Molecules relaxed and distorted, calculated positions (Å). Atoms in the order of the SMILES, hydrogens last

## C=C(C)[C@H]1CC[C@H]1C#N

Relaxed:
atom x y z
C1 0.857 1.039 1.780
C2 0.176 1.093 0.635
C3 -0.886 2.119 0.371
C4 0.421 0.131 -0.481
C5 1.293 -1.126 -0.302
C6 0.339 -1.875 -1.253
C7 -0.744 -0.803 -0.958
C8 -1.629 -1.197 0.131
N9 -2.320 -1.514 1.003
H10 0.671 1.753 2.570
H11 1.613 0.288 1.957
H12 -1.856 1.640 0.225
H13 -0.662 2.682 -0.537
H14 -0.975 2.819 1.199
H15 0.751 0.680 -1.367
H16 1.209 -1.515 0.712
H17 2.342 -1.057 -0.579
H18 0.659 -1.800 -2.291
H19 0.085 -2.905 -1.021
H20 -1.345 -0.454 -1.795

0.663 eV higher:
atom x y z
C1 0.948 0.949 1.801
C2 0.176 1.093 0.635
C3 -0.886 2.119 0.371
C4 0.421 0.131 -0.481
C5 1.293 -1.126 -0.302
C6 0.339 -1.875 -1.253
C7 -0.744 -0.803 -0.958
C8 -1.629 -1.197 0.131
N9 -2.320 -1.514 1.003
H10 0.671 1.753 2.570
H11 1.613 0.288 1.957
H12 -1.856 1.640 0.225
H13 -0.662 2.682 -0.537
H14 -0.975 2.819 1.199
H15 0.751 0.680 -1.367
H16 1.209 -1.515 0.712
H17 2.342 -1.057 -0.579
H18 0.659 -1.800 -2.291
H19 0.085 -2.905 -1.021
H20 -1.345 -0.454 -1.795

## COCC1=CCCS1(=O)=O

Relaxed:
atom x y z
C1 -3.131 -1.000 1.155
O2 -2.088 -0.604 0.290
C3 -0.908 -0.345 1.006
C4 0.155 0.060 0.046
C5 0.090 0.216 -1.273
C6 1.345 0.694 -1.958
C7 2.501 0.527 -0.970
S8 1.750 0.489 0.653
O9 2.291 -0.576 1.447
O10 1.705 1.813 1.203
H11 -3.364 -0.210 1.875
H12 -2.864 -1.908 1.702
H13 -4.003 -1.194 0.539
H14 -0.580 -1.234 1.559
H15 -1.063 0.457 1.739
H16 -0.824 0.045 -1.823
H17 1.227 1.739 -2.248
H18 1.533 0.126 -2.868
H19 3.002 -0.429 -1.094
H20 3.224 1.337 -0.980

0.325 eV higher:
atom x y z
C1 -3.137 -0.989 1.153
O2 -2.092 -0.634 0.298
C3 -0.894 -0.361 1.042
C4 0.139 0.021 0.053
C5 0.062 0.218 -1.266
C6 1.355 0.701 -1.957
C7 2.484 0.554 -0.940
S8 1.776 0.445 0.693
O9 2.304 -0.561 1.462
O10 1.701 1.789 1.228
H11 -3.369 -0.195 1.857
H12 -2.842 -1.912 1.719
H13 -4.020 -1.213 0.518
H14 -0.574 -1.220 1.565
H15 -1.079 0.443 1.748
H16 -0.833 0.021 -1.817
H17 1.230 1.739 -2.249
H18 1.519 0.136 -2.878
H19 2.976 -0.410 -1.114
H20 3.219 1.360 -0.974

## C#CC[C@H](O)/C=C/C(=O)c1ccc(Cl)cc1

Relaxed:
atom x y z
C1 -4.161 -4.310 0.375
C2 -3.210 -3.760 -0.125
C3 -2.045 -3.049 -0.642
C4 -1.198 -2.491 0.513
O5 -1.957 -1.623 1.324
C6 -0.016 -1.760 -0.025
C7 0.249 -0.475 0.219
C8 1.462 0.155 -0.363
O9 2.309 -0.510 -0.931
C10 1.631 1.633 -0.233
C11 0.596 2.483 0.155
C12 0.797 3.856 0.235
C13 2.049 4.372 -0.067
Cl14 2.312 6.077 0.040
C15 3.097 3.544 -0.457
C16 2.879 2.179 -0.543
H17 -5.005 -4.807 0.783
H18 -1.438 -3.716 -1.254
H19 -2.368 -2.218 -1.269
H20 -0.835 -3.341 1.104
H21 -2.746 -2.101 1.598
H22 0.662 -2.324 -0.656
H23 -0.410 0.094 0.855
H24 -0.385 2.091 0.382
H25 -0.003 4.519 0.525
H26 4.061 3.972 -0.688
H27 3.671 1.512 -0.852

0.549 eV higher:
atom x y z
C1 -4.141 -4.342 0.367
C2 -3.193 -3.735 -0.135
C3 -2.041 -3.033 -0.617
C4 -1.208 -2.493 0.520
O5 -1.973 -1.660 1.337
C6 -0.049 -1.747 -0.018
C7 0.254 -0.458 0.204
C8 1.480 0.161 -0.389
O9 2.320 -0.504 -0.897
C10 1.664 1.651 -0.218
C11 0.649 2.500 0.136
C12 0.763 3.841 0.214
C13 2.047 4.383 -0.084
Cl14 2.327 6.017 0.027
C15 3.097 3.515 -0.457
C16 2.898 2.147 -0.554
H17 -5.000 -4.778 0.793
H18 -1.430 -3.708 -1.256
H19 -2.349 -2.219 -1.259
H20 -0.829 -3.335 1.121
H21 -2.756 -2.100 1.591
H22 0.674 -2.282 -0.669
H23 -0.381 0.101 0.861
H24 -0.410 2.100 0.369
H25 -0.017 4.519 0.512
H26 4.051 3.968 -0.701
H27 3.661 1.528 -0.869

## CC(C)(C)C[C@H](Cl)C(F)(F)F

Relaxed:
atom x y z
C1 0.936 1.746 1.118
C2 0.401 0.355 0.782
C3 1.457 -0.687 1.143
C4 -0.866 0.106 1.600
C5 0.075 0.353 -0.719
C6 -0.436 -0.967 -1.290
Cl7 0.889 -2.004 -1.874
C8 -1.401 -0.738 -2.442
F9 -2.474 -0.071 -1.993
F10 -1.838 -1.879 -2.969
F11 -0.858 -0.013 -3.418
H12 1.851 1.956 0.562
H13 0.205 2.516 0.871
H14 1.162 1.821 2.182
H15 1.106 -1.702 0.960
H16 1.705 -0.605 2.202
H17 2.369 -0.540 0.565
H18 -1.648 0.821 1.339
H19 -0.651 0.213 2.663
H20 -1.261 -0.900 1.451
H21 0.952 0.654 -1.294
H22 -0.694 1.111 -0.889
H23 -0.981 -1.547 -0.550

0.361 eV higher:
atom x y z
C1 0.936 1.746 1.118
C2 0.401 0.355 0.782
C3 1.457 -0.687 1.143
C4 -0.866 0.106 1.600
C5 0.075 0.353 -0.719
C6 -0.436 -0.967 -1.290
Cl7 0.889 -2.004 -1.874
C8 -1.401 -0.738 -2.442
F9 -2.474 -0.071 -1.993
F10 -1.838 -1.879 -2.969
F11 -0.858 -0.013 -3.418
H12 1.851 1.956 0.562
H13 0.205 2.516 0.871
H14 1.135 1.812 2.055
H15 1.106 -1.702 0.960
H16 1.705 -0.605 2.202
H17 2.369 -0.540 0.565
H18 -1.648 0.821 1.339
H19 -0.651 0.213 2.663
H20 -1.261 -0.900 1.451
H21 0.952 0.654 -1.294
H22 -0.694 1.111 -0.889
H23 -0.981 -1.547 -0.550

## C#CCOCOCCC(=O)O

Relaxed:
atom x y z
C1 -0.515 -3.962 0.582
C2 -0.878 -2.894 0.161
C3 -1.311 -1.584 -0.336
O4 -1.695 -0.701 0.707
C5 -0.636 -0.356 1.558
O6 0.374 0.362 0.910
C7 -0.061 1.631 0.449
C8 1.121 2.295 -0.218
C9 1.659 1.524 -1.393
O10 2.822 1.404 -1.669
O11 0.677 0.999 -2.161
H12 -0.197 -4.907 0.950
H13 -0.514 -1.137 -0.935
H14 -2.192 -1.699 -0.962
H15 -0.153 -1.244 1.962
H16 -1.093 0.240 2.350
H17 -0.400 2.236 1.296
H18 -0.891 1.519 -0.249
H19 1.941 2.430 0.480
H20 0.820 3.278 -0.587
H21 1.125 0.562 -2.898

2.914 eV higher:
atom x y z
C1 -0.513 -4.001 0.529
C2 -0.807 -2.919 0.198
C3 -1.290 -1.612 -0.315
O4 -1.602 -0.620 0.681
C5 -0.611 -0.333 1.581
O6 0.289 0.398 0.857
C7 -0.075 1.665 0.325
C8 1.064 2.332 -0.160
C9 1.721 1.497 -1.353
O10 2.709 1.398 -1.663
O11 0.620 1.024 -2.172
H12 -0.214 -4.924 0.945
H13 -0.514 -1.188 -1.045
H14 -2.281 -1.618 -0.915
H15 -0.150 -1.274 1.880
H16 -1.104 0.238 2.347
H17 -0.461 2.202 1.358
H18 -0.919 1.523 -0.294
H19 1.921 2.425 0.489
H20 0.817 3.323 -0.569
H21 1.136 0.543 -2.888

## NC(=O)[C@H]1C(=O)NC(=O)[C@@H]1CO

2.032 eV higher:
atom x y z
N1 0.841 -2.188 1.682
C2 0.070 -1.144 1.328
O3 -1.040 -0.907 1.973
C4 0.444 -0.072 0.183
C5 1.241 -0.872 -0.908
O6 2.150 -1.586 -0.824
N7 0.753 -0.333 -2.059
C8 -0.350 0.538 -1.866
O9 -0.852 1.120 -2.782
C10 -0.673 0.490 -0.436
C11 -0.933 1.957 0.120
O12 -0.986 2.020 1.558
H13 0.600 -2.771 2.405
H14 1.732 -2.271 1.024
H15 1.174 0.548 0.713
H16 1.074 -0.488 -2.997
H17 -1.666 -0.136 -0.292
H18 -1.843 2.303 -0.336
H19 -0.214 2.558 -0.180
H20 -1.361 1.053 1.860

Relaxed:
atom x y z
N1 0.860 -2.130 1.631
C2 0.025 -1.117 1.354
O3 -1.008 -0.895 1.968
C4 0.462 -0.182 0.233
C5 1.226 -0.826 -0.914
O6 2.128 -1.629 -0.841
N7 0.716 -0.307 -2.079
C8 -0.376 0.542 -1.904
O9 -0.931 1.131 -2.791
C10 -0.706 0.551 -0.426
C11 -0.947 1.953 0.116
O12 -1.006 1.956 1.523
H13 0.608 -2.765 2.366
H14 1.645 -2.315 1.027
H15 1.144 0.540 0.694
H16 1.093 -0.531 -2.986
H17 -1.617 -0.039 -0.292
H18 -1.859 2.354 -0.330
H19 -0.121 2.607 -0.173
H20 -1.336 1.098 1.822